Calculated enthalpies of isomers (gas phase, 298.15 K)

C12H14N4O3S2 (±0.9 kcal/mol):

isomer: ΔH relative to the lowest isomer listed (kcal/mol)
- NS(=O)(=O)[C@H]1C[C@@H](CSc2cccnc2)Nc2ocnc21: 0.0
- C[C@H]1[C@H](C#N)[C@@](S)(/C=N/O)[C@@H]1CSc1cncn1C(=O)O: 34.5

C6H6O2 (±0.4 kcal/mol):

- C#CCC(=O)OC=C: 0.0
- C#CC(=C=O)COC: 23.4

C6H6F2N2O (±0.2 kcal/mol):

- N#CCCC(=O)/N=C/C(F)F: 0.0
- N#CCCC(=O)/N=C\C(F)F: 1.5

C11H13N (±0.5 kcal/mol):

- N[C@H]1CCC=C1c1ccccc1: 0.0
- CC#C[C@H](CN)c1ccccc1: 28.8
- c1ccc([C@H]2N[C@@H]2C2CC2)cc1: 35.5
- NC[C@H]1C=C1Cc1ccccc1: 49.4

C5H9FN2O3 (±0.5 kcal/mol):

- CC(=O)NCNC(=O)OCF: 0.0
- NC(=O)[C@H](CO)C(=O)NCF: 0.6
- CC(=O)OCNC(=O)NCF: 0.9
- NCNC(=O)[C@H](F)CC(=O)O: 2.3
- N[C@H](C(=O)O)C(=O)NCCF: 2.4
- CC(=O)OCNC(=O)[C@H](N)F: 6.4
- CC(=O)O[C@H](N)C(=O)NCF: 7.9
- COC(=O)CNC(=O)[C@H](N)F: 12.0

C13H23BN3O4PS (±0.3 kcal/mol):

- COB(O)c1cnc(NS(=O)(=O)[C@H]2CCC[C@@H](P(C)C)C2)cn1: 0.0
- COB(O)c1cnc(NS(=O)(=O)[C@H]2CCC[C@H](P(C)C)C2)cn1: 4.0

C11H17N3O3S2 (±0.3 kcal/mol):

- CN[C@]1(C)COCS[C@@H]1NS(=O)(=O)c1cccnc1: 0.0
- CN[C@]1(C)COCS[C@H]1NS(=O)(=O)c1cccnc1: 2.6

C12H14O (±0.2 kcal/mol):

- c1ccc(C[C@H]2O[C@@H]2C2CC2)cc1: 0.0
- c1ccc(C[C@H]2O[C@H]2C2CC2)cc1: 1.1